Deprotonation enthalpies (computed, isolated molecules, 298.15 K, machine-learned potential, ±0.5 kcal/mol):

C=Cc1ccc(OC(C)=O)nn1:

{"ion_formed": "C=Cc1ccc(OC([CH2-])=O)nn1", "atom": "C", "deprotonation_enthalpy_kcal_per_mol": 353.3}

OC(F)C(O)CF:

{"ion_formed": "[O-]C(F)C(O)CF", "atom": "O", "deprotonation_enthalpy_kcal_per_mol": 341.8}
{"ion_formed": "[O-]C(CF)C(O)F", "atom": "O", "deprotonation_enthalpy_kcal_per_mol": 347.1}